**Isomers of C6H11ClO4 (computed, isolated molecules, 298.15 K, from a machine-learned potential, ±2 kJ/mol)**

| isomer | enthalpy above the lowest of these (kJ/mol) |
| --- | --- |
| COCCOC(=O)OCCCl | 97 |
| COC(CCl)(CC(=O)O)OC | 70 |
| CC(=O)O[C@H](O)[C@@H](O)CCCl | 0 |